Calculated isomers of C11H18S2 (isolated molecules, 298.15 K, ±1 kJ/mol)

| isomer | relative enthalpy (kJ/mol) |
| --- | --- |
| C1C[C@@H]2C[C@@H]3CCSC[C@H]3S[C@H]2C1 | 0.0 |
| C1C[C@@H]2C[C@@H]3CCSC[C@@H]3S[C@H]2C1 | 8.1 |
| C1C[C@@H]2C[C@H]3CCSC[C@@H]3S[C@H]2C1 | 20.0 |
| C1C[C@@H]2C[C@H]3CCSC[C@@H]3S[C@@H]2C1 | 24.1 |